**Computed electron affinities of radicals (isolated molecules, 298.15 K, machine-learned potential, ±0.02 eV)**

radical: anion | electron affinity (eV)
COC1CCC1C[NH]: COC1CCC1C[NH-] | 0.968
CS(=O)[C]1CCC1: CS(=O)[C-]1CCC1 | 1.482
[CH2]S(=O)C1CCC1: [CH2-]S(=O)C1CCC1 | 1.718
CS(=O)(=O)[C]1CCC1F: CS(=O)(=O)[C-]1CCC1F | 2.373
[CH2]S(=O)(=O)C1CCC1F: [CH2-]S(=O)(=O)C1CCC1F | 2.396